**Conformers (calculated, isolated molecules, atoms numbered as in the SMILES, hydrogens last, machine-learned potential, ±0.1 kcal/mol)**

C#CCCC[C@H](Cl)CC(C)=O:

conformer,shape,relative energy (kcal/mol)
1,C2-C3-C4-C5 63°; C3-C4-C5-C6 -176°; C4-C5-C6-Cl7 -62°; C5-C6-C8-C9 -173°; C6-C8-C9-C10 -124°,0.00
2,C2-C3-C4-C5 -63°; C3-C4-C5-C6 180°; C4-C5-C6-Cl7 64°; C5-C6-C8-C9 -66°; C6-C8-C9-C10 164°,0.48
3,C2-C3-C4-C5 -63°; C3-C4-C5-C6 -178°; C4-C5-C6-Cl7 66°; C5-C6-C8-C9 -169°; C6-C8-C9-C10 -127°,0.58
4,C2-C3-C4-C5 -178°; C3-C4-C5-C6 -174°; C4-C5-C6-Cl7 69°; C5-C6-C8-C9 -65°; C6-C8-C9-C10 168°,0.69
5,C2-C3-C4-C5 -174°; C3-C4-C5-C6 -56°; C4-C5-C6-Cl7 -56°; C5-C6-C8-C9 -172°; C6-C8-C9-C10 -126°,0.81

C#CCCC[C@H](N)Cl:

conformer,shape,relative energy (kcal/mol)
1,C2-C3-C4-C5 -63°; C3-C4-C5-C6 176°; C4-C5-C6-N7 -176°; C5-C6-N7-H17 -179°,0.00
2,C2-C3-C4-C5 -54°; C3-C4-C5-C6 -55°; C4-C5-C6-N7 -57°; C5-C6-N7-H17 -179°,0.03
3,C2-C3-C4-C5 -63°; C3-C4-C5-C6 180°; C4-C5-C6-N7 -64°; C5-C6-N7-H17 -180°,0.21
4,C2-C3-C4-C5 63°; C3-C4-C5-C6 176°; C4-C5-C6-N7 -173°; C5-C6-N7-H17 -179°,0.23
5,C2-C3-C4-C5 -179°; C3-C4-C5-C6 176°; C4-C5-C6-N7 -174°; C5-C6-N7-H17 -180°,0.52